Bonds broken and formed (computed, gas phase, 298.15 K, bond dissociation enthalpies in kcal/mol, ±0.6 kcal/mol)

O=[N+]([O-])c1cccc(CCO)c1 + chloromethane (CCl) -> COCCc1cccc([N+](=O)[O-])c1 + hydrogen chloride (Cl); broken O-H in O=[N+]([O-])c1cccc(CCO)c1 105.6, C-Cl in chloromethane (CCl) 83.6; formed O-C in COCCc1cccc([N+](=O)[O-])c1 84.2, H-Cl in hydrogen chloride (Cl) 103.0; ΔH 189.2 - 187.2 = 2.0 kcal/mol

O=[N+]([O-])c1cccc(CCl)c1 + chloromethane (CCl) -> methane (C) + O=[N+]([O-])c1cc(Cl)cc(CCl)c1; broken H-C in O=[N+]([O-])c1cccc(CCl)c1 113.7, C-Cl in chloromethane (CCl) 83.6; formed H-C in methane (C) 104.7, C-Cl in O=[N+]([O-])c1cc(Cl)cc(CCl)c1 96.2; ΔH 197.3 - 200.9 = -3.6 kcal/mol

O=[N+]([O-])c1cccc(CO)c1 + ammonia (N) -> NCO + nitrobenzene (O=[N+]([O-])c1ccccc1); broken C-C in O=[N+]([O-])c1cccc(CO)c1 99.8, N-H in ammonia (N) 107.2; formed C-N in NCO 88.1, C-H in nitrobenzene (O=[N+]([O-])c1ccccc1) 113.5; ΔH 207.0 - 201.6 = 5.4 kcal/mol